Computed positions (Å) and forces (meV/Å, ±9), a distorted molecule. Atoms in the order of the SMILES, hydrogens last

C=C/C=C\Cl

Energy above the relaxed shape: 186 meV

C1: at (0.385, 1.780, 0.281); force (1064, 3357, -536)
C2: at (-0.089, 0.594, 0.477); force (-1109, -3738, -516)
C3: at (0.137, -0.532, -0.512); force (484, 3007, 1416)
C4: at (-0.292, -1.756, -0.409); force (-458, -1753, -227)
Cl5: at (-1.288, -2.318, 0.884); force (11, -64, -23)
H6: at (0.986, 2.062, -0.599); force (-330, -382, 459)
H7: at (0.165, 2.616, 0.957); force (162, -519, -194)
H8: at (-0.708, 0.352, 1.342); force (211, 135, -215)
H9: at (0.770, -0.261, -1.334); force (150, -100, -420)
H10: at (-0.047, -2.509, -1.151); force (-184, 58, 258)